Computed geometry (isolated molecules, Å, at the energy minimum)

38
C12H21NO3S
C -0.012 -0.908 -0.406
H 0.017 0.845 -3.164
C 0.234 1.380 -1.039
H 0.313 -0.296 3.442
C -0.867 -1.536 -2.588
H -1.381 3.231 1.894
O 1.565 -1.619 -2.215
N -1.494 -0.855 -0.389
H 1.644 0.666 -2.516
C 0.508 -2.053 0.444
C -1.992 -0.914 -1.776
H -0.961 0.733 1.564
H -0.312 3.486 0.474
H -2.200 0.097 -2.133
H 1.420 -2.557 -2.072
H -0.910 -1.322 -3.654
H -0.860 -2.621 -2.448
C 0.130 0.676 1.520
H -0.934 -1.880 2.049
C -0.372 3.452 1.556
H -2.924 -1.473 -1.818
H -1.847 -1.655 0.119
H 0.582 -2.607 2.531
H 1.594 -2.102 0.339
C 0.637 -0.461 2.417
C 0.150 -1.819 1.913
H -0.028 4.390 1.987
H 0.803 2.307 -1.000
H 1.671 0.307 0.106
H 0.097 -3.008 0.100
O 0.532 2.194 3.616
O 2.041 2.478 1.664
C 0.581 0.421 0.092
C 0.586 0.551 -2.283
C 0.362 -0.932 -1.922
H -0.832 1.619 -1.013
S 0.729 2.223 2.193
H 1.730 -0.440 2.416
SMILES: CS(=O)(=O)[C@@H]1CCC[C@]23NCC[C@@]2(O)CC[C@@H]13

38
C12H21NO3S
H -2.054 0.252 3.102
H -3.343 0.525 1.132
C -1.651 1.258 -1.384
H 4.059 0.661 -2.556
H -2.256 0.419 -1.734
C 1.092 -2.166 0.195
H 1.950 -0.162 0.555
H -2.073 -1.349 1.550
H 2.439 1.340 -2.230
H -3.103 2.271 1.358
H 0.022 0.686 -2.724
O 3.823 -1.626 -0.973
C -1.355 -1.317 0.730
H -2.028 2.179 -1.819
H 1.925 -2.643 0.707
H -0.510 -3.284 1.082
C -2.601 1.314 1.248
O -0.785 2.500 0.348
C 3.257 0.753 -1.827
C 0.169 -0.124 -0.712
H -1.868 -1.663 -0.169
H 0.097 -0.132 2.425
H 0.124 -2.049 2.118
H -1.472 1.915 3.043
O 2.066 -1.385 -2.712
H 3.637 1.177 -0.902
C -1.641 1.021 2.448
S 2.713 -0.900 -1.524
H -0.301 -0.960 -1.235
C -0.143 1.018 -1.700
N -0.323 0.583 1.849
C -1.577 1.317 0.130
H -0.175 2.273 1.065
H 0.914 -2.731 -0.724
C 1.478 -0.734 -0.248
H 0.405 1.937 -1.522
C -0.169 -2.249 1.085
C -0.744 0.077 0.522
SMILES: CS(=O)(=O)[C@@H]1CCC[C@]23NCC[C@]2(O)CC[C@@H]13